## Proton affinities (calculated, gas phase, 298.15 K, ±0.5 kcal/mol)

### CC(C)c1cccc(C=CCC=O)c1

| ion formed | atom | proton affinity (kcal/mol) |
| --- | --- | --- |
| CC(C)c1cccc(C=CCC=[OH+])c1 | O | 198.9 |

### C=CCOC(=O)c1cc(OC(F)(F)F)c[nH]1

| ion formed | atom | proton affinity (kcal/mol) |
| --- | --- | --- |
| C=CCOC(=[OH+])c1cc(OC(F)(F)F)c[nH]1 | O | 202.6 |
| C=CC[OH+]C(=O)c1cc(OC(F)(F)F)c[nH]1 | O | 181.3 |
| C=CCOC(=O)c1cc([OH+]C(F)(F)F)c[nH]1 | O | 165.9 |

### CN(C)c1cccc2cc(C(N)=O)[nH]c12

| ion formed | atom | proton affinity (kcal/mol) |
| --- | --- | --- |
| C[NH+](C)c1cccc2cc(C(N)=O)[nH]c12 | N | 224.4 |
| CN(C)c1cccc2cc(C(N)=[OH+])[nH]c12 | O | 213.7 |

### C=CCC(C=O)CSC

| ion formed | atom | proton affinity (kcal/mol) |
| --- | --- | --- |
| C=CCC(C=O)C[SH+]C | S | 205.0 |
| C=CCC(C=[OH+])CSC | O | 203.0 |

### CN(C)CC(O)CF

| ion formed | atom | proton affinity (kcal/mol) |
| --- | --- | --- |
| C[NH+](C)CC(O)CF | N | 230.1 |

### COC(=O)c1coc(C)n1

| ion formed | atom | proton affinity (kcal/mol) |
| --- | --- | --- |
| COC(=O)c1coc(C)[nH+]1 | N | 217.3 |
| COC(=[OH+])c1coc(C)n1 | O | 208.2 |
| C[OH+]C(=O)c1coc(C)n1 | O | 189.6 |